## Reaction thermochemistry, computed (isolated molecules, 298.15 K, ±1 kcal/mol)

| reaction | type | heat of reaction (kcal/mol) | Gibbs energy of reaction (kcal/mol) |
| --- | --- | --- | --- |
| COC(=O)OCCc1nnncc1C + methane (C) -> CCOC(=O)OC + Cc1cnnnc1C | exchange of groups with methane | 2.4 | -1.1 |
| COC(=O)ON=Cc1cc(S)c(C(C)=O)cn1 + water (O) -> COC(=O)ON=Cc1cc(S)c(C(C)(O)O)cn1 | hydration of the carbonyl group | -1.9 | 10.3 |
| COC(=O)ON=Cn1nnc([N+](=O)[O-])c1B(O)OC(C)=O + methane (C) -> ethane (CC) + COC(=O)ON=Cn1nnc([N+](=O)[O-])c1B(O)OC=O | exchange of groups with methane | 11.9 | 11.1 |
| COC(=O)Oc1nnc(N(C)C)cc1P(C)C + water (O) -> CN(C)c1cc(P(C)C)c(OC(=O)O)nn1 + methanol (CO) | hydrolysis of the C(=O)-O bond | 2.6 | 1.4 |
| COC(=O)c1c(Br)cc2ncc(S(C)(=O)=O)c(O)c2c1OC + methane (C) -> methyl formate (COC=O) + COc1c(C)c(Br)cc2ncc(S(C)(=O)=O)c(O)c12 | exchange of groups with methane | 3.7 | 1.4 |
| COC(=O)c1c(CN)cccc1CCc1ccccc1 + nitric acid (O[N+](=O)[O-]) -> COC(=O)c1c(CN)ccc([N+](=O)[O-])c1CCc1ccccc1 + water (O) | nitration of the aromatic ring with nitric acid | -26.6 | -25.0 |
| COC(=O)c1c(N)c(CCO)c(C)c(SC)c1NC(C)=O + chlorine (ClCl) -> COC(=O)c1c(N)c(CCO)c(CCl)c(SC)c1NC(C)=O + hydrogen chloride (Cl) | chlorination of a saturated carbon | -26.4 | -26.1 |
| COC(=O)c1c(NN)ncc(NOC(F)[N+](=O)[O-])c1N + chlorine (ClCl) -> NNc1ncc(NOC(F)[N+](=O)[O-])c(N)c1C(=O)OCCl + hydrogen chloride (Cl) | chlorination of a saturated carbon | -28.7 | -27.8 |
| COC(=O)c1c(OC)csc1Cl + methane (C) -> methyl formate (COC=O) + COc1csc(Cl)c1C | exchange of groups with methane | 2.6 | -0.1 |
| COC(=O)c1c[nH]nn1 + methane (C) -> methyl formate (COC=O) + Cc1c[nH]nn1 | exchange of groups with methane | 6.3 | 3.7 |